**Computed acidities (gas phase, 298.15 K, ±0.02 eV)**

CN(C)C(C)(O)C#N:

ion formed: atom | deprotonation enthalpy (eV)
CN(C)C(C)([O-])C#N: O | 15.222

CN(C)CC(O)(C#N)c1cccs1:

CN(C)CC([O-])(C#N)c1cccs1: O | 15.152

COC(=O)C(C)(O)C#N:

COC(=O)C(C)([O-])C#N: O | 15.191

COC(=O)CC(O)(C#N)CN:

COC(=O)[CH-]C(O)(C#N)CN: C | 15.055
COC(=O)CC([O-])(C#N)CN: O | 15.131

COCC(C)(O)C#N:

COCC(C)([O-])C#N: O | 15.373

COCC(O)(C#N)CCC#N:

COCC([O-])(C#N)CCC#N: O | 14.850
COCC(O)(C#N)C[CH-]C#N: C | 15.615

COCC(O)(C#N)c1ccc(N)cc1:

COCC([O-])(C#N)c1ccc(N)cc1: O | 15.277
COCC(O)(C#N)c1ccc([NH-])cc1: N | 15.539

COCC(O)C#N:

COCC([O-])C#N: O | 15.332
COC[C-](O)C#N: C | 15.985

COCCC(O)(C#N)[Si](C)(C)C:

COCCC([O-])(C#N)[Si](C)(C)C: O | 15.380

COc1ccc(C(O)(C#N)CC(F)F)cc1:

COc1ccc(C([O-])(C#N)CC(F)F)cc1: O | 14.848

COc1ccc(C(O)(C#N)CN(C)C)cc1:

COc1ccc(C([O-])(C#N)CN(C)C)cc1: O | 15.263

COc1ccc(CC(O)(C#N)C(F)F)cc1:

COc1ccc(CC([O-])(C#N)C(F)F)cc1: O | 14.873